Computed conformers (isolated molecules, atoms numbered as in the SMILES, hydrogens last, ±0.4 kJ/mol):

**CCC(Cl)Cl**

{"conformer": "1", "shape": "C1-C2-C3-Cl4 -64°", "energy_above_the_lowest_kj_per_mol": 0.0}
{"conformer": "2", "shape": "C1-C2-C3-Cl4 62°", "energy_above_the_lowest_kj_per_mol": 0.5}

**CC[C@H](Cl)NC(C)=O**

{"conformer": "1", "shape": "C1-C2-C3-Cl4 -61°; C2-C3-N5-C6 -149°; C3-N5-C6-C7 -173°", "energy_above_the_lowest_kj_per_mol": 0.0}
{"conformer": "2", "shape": "C1-C2-C3-Cl4 -173°; C2-C3-N5-C6 -145°; C3-N5-C6-C7 -175°", "energy_above_the_lowest_kj_per_mol": 0.0}
{"conformer": "3", "shape": "C1-C2-C3-Cl4 -172°; C2-C3-N5-C6 -163°; C3-N5-C6-C7 16°", "energy_above_the_lowest_kj_per_mol": 4.0}
{"conformer": "4", "shape": "C1-C2-C3-Cl4 -60°; C2-C3-N5-C6 -164°; C3-N5-C6-C7 15°", "energy_above_the_lowest_kj_per_mol": 4.0}
{"conformer": "5", "shape": "C1-C2-C3-Cl4 179°; C2-C3-N5-C6 51°; C3-N5-C6-C7 168°", "energy_above_the_lowest_kj_per_mol": 10.0}

**CC[C@H](Cl)Oc1ccccc1**

{"conformer": "1", "shape": "C1-C2-C3-Cl4 -176°; C2-C3-O5-C6 -162°; C3-O5-C6-C7 172°", "energy_above_the_lowest_kj_per_mol": 0.0}
{"conformer": "2", "shape": "C1-C2-C3-Cl4 -64°; C2-C3-O5-C6 -162°; C3-O5-C6-C7 -8°", "energy_above_the_lowest_kj_per_mol": 0.7}
{"conformer": "3", "shape": "C1-C2-C3-Cl4 65°; C2-C3-O5-C6 -163°; C3-O5-C6-C7 -6°", "energy_above_the_lowest_kj_per_mol": 1.1}